Heats of reaction (calculated, gas phase, 298.15 K, machine-learned potential, ±3 kJ/mol):

{"reaction": "C=CCC#CCN(C)C + hydrogen chloride, Cl → CC(Cl)CC#CCN(C)C", "type": "addition of hydrogen chloride to the C=C bond", "delta_h_kj_per_mol": -76}
{"reaction": "C=CCC#CCN(C)C + 1,3-butadiene, C=CC=C → CN(C)CC#CCC1CC=CCC1", "type": "Diels-Alder reaction with 1,3-butadiene", "delta_h_kj_per_mol": -170}
{"reaction": "C=CCC#CCN(C)C + methane, C → propene, C=CC + CC#CCN(C)C", "type": "exchange of groups with methane", "delta_h_kj_per_mol": 8}
{"reaction": "C=CCC#CCN(C)C + hydrogen bromide, Br → CC(Br)CC#CCN(C)C", "type": "addition of hydrogen bromide to the C=C bond", "delta_h_kj_per_mol": -83}
{"reaction": "C=CCC#CCN(C)C + water, O → CC(O)CC#CCN(C)C", "type": "addition of water to the C=C bond", "delta_h_kj_per_mol": -60}
{"reaction": "C=CCC#CCN(C)C + chlorine, ClCl → C=CCC#CC(Cl)N(C)C + hydrogen chloride, Cl", "type": "chlorination of a saturated carbon", "delta_h_kj_per_mol": -133}
{"reaction": "C=CCC#CCN(C)C + bromine, BrBr → CN(C)CC#CCC(Br)CBr", "type": "addition of bromine to the C=C bond", "delta_h_kj_per_mol": -127}
{"reaction": "C=CCC#CCN(C)C + hydrogen, [H][H] → CCCC#CCN(C)C", "type": "hydrogenation of the C=C bond", "delta_h_kj_per_mol": -129}
{"reaction": "Cc1ccc(C=O)cc1 + nitric acid, O[N+](=O)[O-] → Cc1ccc(C=O)c([N+](=O)[O-])c1 + water, O", "type": "nitration of the aromatic ring with nitric acid", "delta_h_kj_per_mol": -104}
{"reaction": "Cc1ccc(C=O)cc1 + hydrogen peroxide, OO → Cc1ccc(C(=O)O)cc1 + water, O", "type": "oxidation of the C(=O)-H group with hydrogen peroxide", "delta_h_kj_per_mol": -365}
{"reaction": "Cc1ccc(C=O)cc1 + chlorine, ClCl → Cc1ccc(C=O)cc1Cl + hydrogen chloride, Cl", "type": "chlorination of the aromatic ring", "delta_h_kj_per_mol": -124}
{"reaction": "Cc1ccc(C=O)cc1 + hydroxylamine, NO → Cc1ccc(C=NO)cc1 + water, O", "type": "oxime formation", "delta_h_kj_per_mol": -51}
{"reaction": "Cc1ccc(C=O)cc1 + hydrogen cyanide, C#N → Cc1ccc(C(O)C#N)cc1", "type": "addition of hydrogen cyanide to the carbonyl group", "delta_h_kj_per_mol": -32}
{"reaction": "Cc1ccc(C=O)cc1 + methane, C → formaldehyde, C=O + Cc1ccc(C)cc1", "type": "exchange of groups with methane", "delta_h_kj_per_mol": 55}
{"reaction": "Cc1ccc(C=O)cc1 + chlorine, ClCl → O=Cc1ccc(CCl)cc1 + hydrogen chloride, Cl", "type": "chlorination of a saturated carbon", "delta_h_kj_per_mol": -110}
{"reaction": "Cc1ccc(C=O)cc1 + methanol, CO → COC(O)c1ccc(C)cc1", "type": "addition of methanol to the carbonyl group", "delta_h_kj_per_mol": -32}
{"reaction": "FC(F)C1OC1[SiH3] + methane, C → CC1OC1[SiH3] + FCF", "type": "exchange of groups with methane", "delta_h_kj_per_mol": 21}
{"reaction": "FC(F)C1OC1[SiH3] + chlorine, ClCl → FC(F)(Cl)C1OC1[SiH3] + hydrogen chloride, Cl", "type": "chlorination of a saturated carbon", "delta_h_kj_per_mol": -121}
{"reaction": "FC(F)C1OC1[SiH3] + chlorine, ClCl → FC(F)C1OC1([SiH3])Cl + hydrogen chloride, Cl", "type": "chlorination of a saturated carbon", "delta_h_kj_per_mol": -124}
{"reaction": "FC(F)C1OC1[SiH3] + water, O → OC([SiH3])C(O)C(F)F", "type": "opening of the epoxide with water", "delta_h_kj_per_mol": -93}
{"reaction": "NS(=O)(=O)C1COCO1 + chlorine, ClCl → NS(=O)(=O)C1OCOC1Cl + hydrogen chloride, Cl", "type": "chlorination of a saturated carbon", "delta_h_kj_per_mol": -126}
{"reaction": "NS(=O)(=O)C1COCO1 + chlorine, ClCl → NS(=O)(=O)C1COC(Cl)O1 + hydrogen chloride, Cl", "type": "chlorination of a saturated carbon", "delta_h_kj_per_mol": -140}
{"reaction": "N#CCNCC(F)(F)F + methane, C → CCNCC#N + fluoroform, FC(F)F", "type": "exchange of groups with methane", "delta_h_kj_per_mol": 26}
{"reaction": "N#CCNCC(F)(F)F + water, O → NC(=O)CNCC(F)(F)F", "type": "addition of water to the C≡N bond", "delta_h_kj_per_mol": -89}
{"reaction": "N#CCNCC(F)(F)F + chlorine, ClCl → N#CCNC(Cl)C(F)(F)F + hydrogen chloride, Cl", "type": "chlorination of a saturated carbon", "delta_h_kj_per_mol": -119}
{"reaction": "N#CCNCC(F)(F)F + chlorine, ClCl → N#CC(Cl)NCC(F)(F)F + hydrogen chloride, Cl", "type": "chlorination of a saturated carbon", "delta_h_kj_per_mol": -113}
{"reaction": "N#CCNCC(F)(F)F + methane, C → acetonitrile, CC#N + CNCC(F)(F)F", "type": "exchange of groups with methane", "delta_h_kj_per_mol": 1}
{"reaction": "CC(C)(C)CC(O)CS → CC(C)(C)CC=CS + water, O", "type": "loss of water", "delta_h_kj_per_mol": 40}
{"reaction": "CC(C)(C)CC(O)CS + chlorine, ClCl → CC(C)(C)CC(O)(Cl)CS + hydrogen chloride, Cl", "type": "chlorination of a saturated carbon", "delta_h_kj_per_mol": -138}
{"reaction": "CC(C)(C)CC(O)CS + methane, C → isobutane, CC(C)C + CCC(O)CS", "type": "exchange of groups with methane", "delta_h_kj_per_mol": 14}
{"reaction": "CC(C)(C)CC(O)CS + methane, C → neopentane, CC(C)(C)C + CC(O)CS", "type": "exchange of groups with methane", "delta_h_kj_per_mol": 2}
{"reaction": "CC(C)(C)CC(O)CS + chlorine, ClCl → CC(C)(CCl)CC(O)CS + hydrogen chloride, Cl", "type": "chlorination of a saturated carbon", "delta_h_kj_per_mol": -126}
{"reaction": "CC(C)(C)CC(O)CS → CC(C)(C)CC(=O)CS + hydrogen, [H][H]", "type": "loss of hydrogen from the alcohol", "delta_h_kj_per_mol": 64}
{"reaction": "CC(C)(C)CC(O)CS → CC(C)(C)C=CCS + water, O", "type": "loss of water", "delta_h_kj_per_mol": 43}